Bond lengths and angles, calculated (isolated molecules, atoms numbered as in the SMILES, hydrogens last)

C=C[C@H](C#N)S/C=C\Br:

bond: length (Å)
- C1=C2: 1.331
- C2-C3: 1.502
- C3-C4: 1.462
- C4#N5: 1.156
- C3-S6: 1.830
- S6-C7: 1.744
- C7=C8: 1.331
- C8-Br9: 1.877

angle: value (degrees)
- C1-C2-C3: 124.8
- C2-C3-C4: 112.7
- C2-C3-S6: 111.9
- C4-C3-S6: 110.8
- C3-C4-N5: 177.5
- C3-S6-C7: 99.1
- S6-C7-C8: 123.4
- C7-C8-Br9: 122.0

Nc1ccccc1/C=C(/NC(=O)c1ccccc1)c1ccccc1:

bond: length (Å)
- N1-C2: 1.395
- C2:C3: 1.397
- C3:C4: 1.386
- C4:C5: 1.392
- C5:C6: 1.387
- C6:C7: 1.397
- C7-C8: 1.472
- C8=C9: 1.346
- C9-N10: 1.409
- N10-C11: 1.368
- C11=O12: 1.219
- C11-C13: 1.499
- C13:C14: 1.394
- C14:C15: 1.388
- C15:C16: 1.392
- C16:C17: 1.390
- C17:C18: 1.390
- C9-C19: 1.484
- C19:C20: 1.396
- C20:C21: 1.388
- C21:C22: 1.392
- C22:C23: 1.390
- C23:C24: 1.391
- C7:C2: 1.406
- C18:C13: 1.395
- C24:C19: 1.397

angle: value (degrees)
- N1-C2-C3: 119.8
- N1-C2-C7: 120.5
- C3-C2-C7: 119.6
- C2-C3-C4: 120.7
- C3-C4-C5: 120.2
- C4-C5-C6: 119.2
- C5-C6-C7: 121.6
- C6-C7-C8: 121.9
- C6-C7-C2: 118.7
- C8-C7-C2: 119.3
- C7-C8-C9: 124.5
- C8-C9-N10: 123.9
- C8-C9-C19: 124.3
- N10-C9-C19: 111.8

COB(O)c1c(Br)cc(NC(=O)O)cc1CO:

bond: length (Å)
- C1-O2: 1.413
- O2-B3: 1.354
- B3-O4: 1.356
- B3-C5: 1.591
- C5:C6: 1.394
- C6-Br7: 1.897
- C6:C8: 1.387
- C8:C9: 1.392
- C9-N10: 1.401
- N10-C11: 1.361
- C11=O12: 1.206
- C11-O13: 1.353
- C9:C14: 1.394
- C14:C15: 1.392
- C15-C16: 1.506
- C16-O17: 1.432
- C15:C5: 1.408

angle: value (degrees)
- C1-O2-B3: 124.8
- O2-B3-O4: 115.4
- O2-B3-C5: 123.5
- O4-B3-C5: 121.1
- B3-C5-C6: 123.6
- B3-C5-C15: 120.8
- C6-C5-C15: 115.6
- C5-C6-Br7: 120.1
- C5-C6-C8: 123.4
- Br7-C6-C8: 116.4
- C6-C8-C9: 119.4
- C8-C9-N10: 117.1
- C8-C9-C14: 119.4
- N10-C9-C14: 123.5

CP(C)[N@]1C[C@@H]1CF:

bond: length (Å)
- C1-P2: 1.825
- P2-C3: 1.827
- P2-N4: 1.747
- N4-C5: 1.466
- C5-C6: 1.480
- C6-C7: 1.493
- C7-F8: 1.393
- C6-N4: 1.468

angle: value (degrees)
- C1-P2-C3: 99.8
- C1-P2-N4: 97.4
- C3-P2-N4: 96.2
- P2-N4-C5: 116.3
- P2-N4-C6: 119.8
- C5-N4-C6: 60.6
- N4-C5-C6: 59.8
- C5-C6-C7: 118.7
- C5-C6-N4: 59.6
- C7-C6-N4: 121.9
- C6-C7-F8: 109.8

O=S(=O)(N[C@H]1CCN1)c1ncncn1:

bond: length (Å)
- O1=S2: 1.424
- S2=O3: 1.418
- S2-N4: 1.612
- N4-C5: 1.445
- C5-C6: 1.537
- C6-C7: 1.540
- C7-N8: 1.483
- S2-C9: 1.805
- C9:N10: 1.323
- N10:C11: 1.335
- C11:N12: 1.330
- N12:C13: 1.331
- C13:N14: 1.331
- N8-C5: 1.467
- N14:C9: 1.330

angle: value (degrees)
- O1-S2-O3: 123.2
- O1-S2-N4: 107.8
- O1-S2-C9: 104.3
- O3-S2-N4: 107.2
- O3-S2-C9: 107.1
- N4-S2-C9: 106.1
- S2-N4-C5: 123.6
- N4-C5-C6: 117.3
- N4-C5-N8: 115.2
- C6-C5-N8: 89.0
- C5-C6-C7: 85.6
- C6-C7-N8: 88.3
- C7-N8-C5: 90.2
- S2-C9-N10: 117.3

O=C(CS)Nc1cccc(Cl)n1:

bond: length (Å)
- O1=C2: 1.216
- C2-C3: 1.523
- C3-S4: 1.808
- C2-N5: 1.361
- N5-C6: 1.396
- C6:C7: 1.394
- C7:C8: 1.388
- C8:C9: 1.387
- C9:C10: 1.388
- C10-Cl11: 1.732
- C10:N12: 1.317
- N12:C6: 1.337

angle: value (degrees)
- O1-C2-C3: 119.2
- O1-C2-N5: 125.0
- C3-C2-N5: 115.8
- C2-C3-S4: 118.5
- C2-N5-C6: 128.1
- N5-C6-C7: 124.0
- N5-C6-N12: 112.4
- C7-C6-N12: 123.6
- C6-C7-C8: 117.1
- C7-C8-C9: 120.4
- C8-C9-C10: 116.7
- C9-C10-Cl11: 118.9
- C9-C10-N12: 124.8
- Cl11-C10-N12: 116.3